Bonds broken and formed, computed (gas phase, 298.15 K, bond dissociation enthalpies in kcal/mol, machine-learned potential, ±0.6 kcal/mol)

Cc1ccc(CC(=O)NCCO)cc1 + methane (C) -> methanol (CO) + CCNC(=O)Cc1ccc(C)cc1
Broken: O-C in Cc1ccc(CC(=O)NCCO)cc1 97.1, C-H in methane (C) 104.7
Formed: O-C in methanol (CO) 91.8, C-H in CCNC(=O)Cc1ccc(C)cc1 102.2
ΔH = 201.8 - 194.0 = 7.8 kcal/mol

Cc1ccc(CNC(=O)COC(F)(F)F)cc1 + hydrogen chloride (Cl) -> Cc1ccc(CNC(=O)CCl)cc1 + OC(F)(F)F
Broken: C-O in Cc1ccc(CNC(=O)COC(F)(F)F)cc1 94.3, Cl-H in hydrogen chloride (Cl) 103.0
Formed: C-Cl in Cc1ccc(CNC(=O)CCl)cc1 80.4, O-H in OC(F)(F)F 119.5
ΔH = 197.3 - 199.9 = -2.6 kcal/mol